**Electron affinities of radicals (computed, gas phase, 298.15 K, ±2 kJ/mol)**

radical,anion,electron affinity (kJ/mol)
[O]C(O)C(O)C[SiH3],[O-]C(O)C(O)C[SiH3],290
[O]C(C[SiH3])C(O)O,[O-]C(C[SiH3])C(O)O,289
CN(C)[CH]C(=O)CC=O,CN(C)[CH-]C(=O)CC=O,151
CN(C)CC(=O)[CH]C=O,CN(C)CC(=O)[CH-]C=O,273
N[N]c1nncnc1S,N[N-]c1nncnc1S,209
NNc1nncnc1[S],NNc1nncnc1[S-],331
O=CC1=CC=C[N]1,O=Cc1ccc[n-]1,285
[CH2]C(=O)N1CC1C=C,C=CC1CN1C([CH2-])=O,189
[CH2]C(=O)C1CCC1,[CH2-]C(=O)C1CCC1,183
CC(=O)[C]1CCC1,CC(=O)[C-]1CCC1,142
C=CC([O])C1CCC1,C=CC([O-])C1CCC1,212
[NH]c1csc(C(=O)O)n1,[NH-]c1csc(C(=O)O)n1,219
Nc1csc(C([O])=O)n1,Nc1csc(C(=O)[O-])n1,374
[NH]C(=O)n1cncn1,[NH-]C(=O)n1cncn1,361
CC1CCCCC([O])C1,CC1CCCCC([O-])C1,192
c1cc2c(cn1)[N]CN2,c1cc2c(cn1)[N-]CN2,140
c1cc2c(cn1)NC[N]2,c1cc2c(cn1)NC[N-]2,169